# Bonds broken and formed (computed, gas phase, 298.15 K, bond dissociation enthalpies in kcal/mol, machine-learned potential, ±0.6 kcal/mol)

C#Cc1ccc2ccc(CN)cc2n1 + Cl -> C#Cc1ccc2ccc(Cl)cc2n1 + CN: ΔH 9.6 kcal/mol
  broken: C-C in C#Cc1ccc2ccc(CN)cc2n1 96.0, Cl-H in Cl 103.0
  formed: C-Cl in C#Cc1ccc2ccc(Cl)cc2n1 96.7, C-H in CN 92.7

CC(=O)Oc1cccnc1-c1ccccc1 + Br -> CC(=O)OBr + c1ccc(-c2ccccn2)cc1: ΔH 30.7 kcal/mol
  broken: O-C in CC(=O)Oc1cccnc1-c1ccccc1 97.6, Br-H in Br 87.2
  formed: O-Br in CC(=O)OBr 42.5, C-H in c1ccc(-c2ccccn2)cc1 111.6

O=C(O)COC(=O)C[N+](=O)[O-] + C -> CC[N+](=O)[O-] + O=COCC(=O)O: ΔH 2.7 kcal/mol
  broken: C-C in O=C(O)COC(=O)C[N+](=O)[O-] 89.5, C-H in C 104.7
  formed: C-C in CC[N+](=O)[O-] 91.1, C-H in O=COCC(=O)O 100.4

COCC(O)CO[N+](=O)[O-] + BrBr -> O=[N+]([O-])OCBr + COCC(O)Br: ΔH -3.4 kcal/mol
  broken: C-C in COCC(O)CO[N+](=O)[O-] 86.4, Br-Br in BrBr 46.0
  formed: C-Br in O=[N+]([O-])OCBr 67.6, C-Br in COCC(O)Br 68.2